# Calculated interaction energies (isolated molecules, molecules kept rigid in the shapes that they have in contact, zero with the same shapes far apart, from a machine-learned potential, ±0.1 kcal/mol)

## C#CC=C and furan (c1ccoc1), C···C

distance (Å): energy (kcal/mol)
3.28: -1.6
3.48: -2.4
3.68: -2.6
3.88: -2.5
4.08: -2.2
4.38: -1.8
4.68: -1.3
5.18: -0.8
5.68: -0.5
6.68: -0.2
7.68: -0.1
9.68: 0.0

## O=C=C/C=C/F and pyrrole (c1cc[nH]c1), C···C

3.09: -3.0
3.29: -4.8
3.49: -5.2
3.69: -4.9
3.89: -4.4
4.19: -3.5
4.49: -2.7
4.99: -1.8
5.49: -1.2
6.49: -0.6
7.49: -0.3
9.49: -0.1